# Computed reaction energies (isolated molecules, 298.15 K, ±0.03 eV)

reaction	ΔH (eV)
O=C1CC(S)CN1c1ccccc1 + ClCl ⇌ O=C1CC(S)CN1c1ccccc1Cl + Cl	-1.182
O=C1CC([N+](=O)[O-])CN1 + ClCl ⇌ O=C1CC(Cl)([N+](=O)[O-])CN1 + Cl	-1.081